Bond dissociation enthalpy by substituent, computed (isolated molecules, 298.15 K, ±2 kJ/mol)

substituent: molecule | product | bond dissociation enthalpy (kJ/mol)
- tert-butyl: CC(C)(C)CNCC(C)(C)C | CC(C)(C)[CH]NCC(C)(C)C + [H] | 386
- hydroxymethyl: CC(C)(C)CNCCO | CC(C)(C)CN[CH]CO + [H] | 388
- mercapto: CC(C)(C)CNCS | CC(C)(C)CN[CH]S + [H] | 376
- methoxy: COCNCC(C)(C)C | CO[CH]NCC(C)(C)C + [H] | 394
- dimethylamino: CN(C)CNCC(C)(C)C | CN(C)[CH]NCC(C)(C)C + [H] | 386
- trifluoromethyl: CC(C)(C)CNCC(F)(F)F | CC(C)(C)CN[CH]C(F)(F)F + [H] | 380
- chloro: CC(C)(C)CNCCl | CC(C)(C)CN[CH]Cl + [H] | 403
- methoxycarbonyl: COC(=O)CNCC(C)(C)C | COC(=O)[CH]NCC(C)(C)C + [H] | 329
- vinyl: C=CCNCC(C)(C)C | C=C[CH]NCC(C)(C)C + [H] | 321
- phenyl: CC(C)(C)CNCc1ccccc1 | CC(C)(C)CN[CH]c1ccccc1 + [H] | 335
- methylthio: CSCNCC(C)(C)C | CS[CH]NCC(C)(C)C + [H] | 373
- H: CNCC(C)(C)C | [CH2]NCC(C)(C)C + [H] | 386

- isopropenyl: C=C(C)CC(O)(C#N)SC | C=C(C)C[C](O)SC + [C]#N | 450
- H: CSC(C)(O)C#N | CS[C](C)O + [C]#N | 454
- mercapto: CSC(O)(C#N)CS | CS[C](O)CS + [C]#N | 450
- vinyl: C=CCC(O)(C#N)SC | C=CC[C](O)SC + [C]#N | 450
- propynyl: CC#CCC(O)(C#N)SC | CC#CC[C](O)SC + [C]#N | 456
- nitro: CSC(O)(C#N)C[N+](=O)[O-] | CS[C](O)C[N+](=O)[O-] + [C]#N | 435
- 4-methoxyphenyl: COc1ccc(CC(O)(C#N)SC)cc1 | COc1ccc(C[C](O)SC)cc1 + [C]#N | 454
- dimethylamino: CSC(O)(C#N)CN(C)C | CS[C](O)CN(C)C + [C]#N | 448

- hydroxymethyl: OCCCc1cccc(C2CC2)c1 | OCCCc1[c]c(C2CC2)ccc1 + [H] | 464
- amino: NCCc1cccc(C2CC2)c1 | NCCc1[c]c(C2CC2)ccc1 + [H] | 469
- formyl: O=CCCc1cccc(C2CC2)c1 | O=CCCc1[c]c(C2CC2)ccc1 + [H] | 475
- cyclopropyl: c1cc(CCC2CC2)cc(C2CC2)c1 | [c]1c(CCC2CC2)cccc1C1CC1 + [H] | 468
- mercapto: SCCc1cccc(C2CC2)c1 | SCCc1[c]c(C2CC2)ccc1 + [H] | 471
- isopropyl: CC(C)CCc1cccc(C2CC2)c1 | CC(C)CCc1[c]c(C2CC2)ccc1 + [H] | 468
- hydroxy: OCCc1cccc(C2CC2)c1 | OCCc1[c]c(C2CC2)ccc1 + [H] | 469
- methoxycarbonyl: COC(=O)CCc1cccc(C2CC2)c1 | COC(=O)CCc1[c]c(C2CC2)ccc1 + [H] | 470
- methoxy: COCCc1cccc(C2CC2)c1 | COCCc1[c]c(C2CC2)ccc1 + [H] | 468
- aminomethyl: NCCCc1cccc(C2CC2)c1 | NCCCc1[c]c(C2CC2)ccc1 + [H] | 468
- nitro: O=[N+]([O-])CCc1cccc(C2CC2)c1 | O=[N+]([O-])CCc1[c]c(C2CC2)ccc1 + [H] | 470
- methyl: CCCc1cccc(C2CC2)c1 | CCCc1[c]c(C2CC2)ccc1 + [H] | 468